Heats of reaction, computed (gas phase, 298.15 K, ±3 kJ/mol):

reaction	type	reaction enthalpy (kJ/mol)	Gibbs energy of reaction (kJ/mol)
C#CCNC(=O)CN + methane, C → C#CCNC=O + ethylamine, CCN	exchange of groups with methane	44	34
C#CCNC(=O)CN + hydrogen, [H][H] → C=CCNC(=O)CN	hydrogenation of the C#C bond to C=C	-177	-140
C#CCNC(=O)CN + methane, C → C#CCNC(C)=O + methylamine, CN	exchange of groups with methane	25	13
C#CCNC(=O)CN + water, O → aminomethylacetylene, C#CCN + glycine, NCC(=O)O	hydrolysis of the C(=O)-N bond	25	18
C#CCNC(=O)CN + chlorine, ClCl → C#CC(Cl)NC(=O)CN + hydrogen chloride, Cl	chlorination of a saturated carbon	-118	-115
C#CCNC(=O)CN + chlorine, ClCl → C#CCNC(=O)C(N)Cl + hydrogen chloride, Cl	chlorination of a saturated carbon	-131	-129
C=CC(N)C(=O)NCC + bromine, BrBr → CCNC(=O)C(N)C(Br)CBr	addition of bromine to the C=C bond	-122	-73
C=CC(N)C(=O)NCC + water, O → C=CC(N)C(=O)O + ethylamine, CCN	hydrolysis of the C(=O)-N bond	38	34
C=CC(N)C(=O)NCC + hydrogen bromide, Br → CCNC(=O)C(N)C(C)Br	addition of hydrogen bromide to the C=C bond	-90	-43
C=CC(N)C(=O)NCC + hydrogen chloride, Cl → CCNC(=O)C(N)C(C)Cl	addition of hydrogen chloride to the C=C bond	-81	-35
C=CC(N)C(=O)NCC + chlorine, ClCl → C=CC(N)C(=O)NC(C)Cl + hydrogen chloride, Cl	chlorination of a saturated carbon	-132	-130
C=CC(N)C(=O)NCC + hydrogen chloride, Cl → CCNC(=O)C(N)CCCl	addition of hydrogen chloride to the C=C bond	-65	-20
C=CC(N)C(=O)NCC + water, O → CCNC(=O)C(N)CCO	addition of water to the C=C bond	-52	-2
C=CC(N)C(=O)NCC + 1,3-butadiene, C=CC=C → CCNC(=O)C(N)C1CC=CCC1	Diels-Alder reaction with 1,3-butadiene	-168	-105
C=CC(N)C(=O)NCN + methane, C → C=CC(C)N + NCNC=O	exchange of groups with methane	41	30
C=CC(N)C(=O)NCN + water, O → C=CC(N)C(=O)O + NCN	hydrolysis of the C(=O)-N bond	38	34
C=CC(N)C(=O)NCN + 1,3-butadiene, C=CC=C → NCNC(=O)C(N)C1CC=CCC1	Diels-Alder reaction with 1,3-butadiene	-161	-100
C=CC(N)C(=O)NCN + hydrogen, [H][H] → CCC(N)C(=O)NCN	hydrogenation of the C=C bond	-129	-93
C=CC(N)C(=O)NCN + chlorine, ClCl → C=CC(N)C(=O)NC(N)Cl + hydrogen chloride, Cl	chlorination of a saturated carbon	-131	-130
C=CC(N)C(=O)NCN + water, O → NCNC(=O)C(N)CCO	addition of water to the C=C bond	-45	3
C=CC(N)C(=O)NCN + hydrogen chloride, Cl → NCNC(=O)C(N)CCCl	addition of hydrogen chloride to the C=C bond	-65	-19
C=CCC(N)C(=O)NC + methane, C → 1-butene, C=CCC + CNC(=O)CN	exchange of groups with methane	29	18
C=CCC(N)C(=O)NC + chlorine, ClCl → C=CCC(N)C(=O)NCCl + hydrogen chloride, Cl	chlorination of a saturated carbon	-126	-120
C=CCC(N)C(=O)NC + hydrogen bromide, Br → CNC(=O)C(N)CC(C)Br	addition of hydrogen bromide to the C=C bond	-78	-33
C=CCC(N)C(=O)NC + hydrogen bromide, Br → CNC(=O)C(N)CCCBr	addition of hydrogen bromide to the C=C bond	-66	-19
C=CCC(N)C(=O)NC + water, O → CNC(=O)C(N)CC(C)O	addition of water to the C=C bond	-54	-5
C=CCC(N)C(=O)NC + hydrogen chloride, Cl → CNC(=O)C(N)CCCCl	addition of hydrogen chloride to the C=C bond	-57	-13
C=CCC(N)C(=O)NC + water, O → C=CCC(N)C(=O)O + methylamine, CN	hydrolysis of the C(=O)-N bond	36	34
C=CCC(N)C(=O)NC + bromine, BrBr → CNC(=O)C(N)CC(Br)CBr	addition of bromine to the C=C bond	-117	-71
C=CCNC(=O)C(N)F + hydrogen, [H][H] → CCCNC(=O)C(N)F	hydrogenation of the C=C bond	-130	-94
C=CCNC(=O)C(N)F + hydrogen chloride, Cl → NC(F)C(=O)NCCCCl	addition of hydrogen chloride to the C=C bond	-62	-16
C=CCNC(=O)C(N)F + water, O → C=CCN + NC(F)C(=O)O	hydrolysis of the C(=O)-N bond	34	30
C=CCNC(=O)C(N)F + 1,3-butadiene, C=CC=C → NC(F)C(=O)NCC1CC=CCC1	Diels-Alder reaction with 1,3-butadiene	-170	-107
C=CCNC(=O)C(N)F + methane, C → C=CCNC(C)=O + NCF	exchange of groups with methane	11	-1
C=CCNC(=O)C(N)F + bromine, BrBr → NC(F)C(=O)NCC(Br)CBr	addition of bromine to the C=C bond	-124	-72
C=CCNC(=O)C(N)F + hydrogen chloride, Cl → CC(Cl)CNC(=O)C(N)F	addition of hydrogen chloride to the C=C bond	-81	-34
C=CCNC(=O)C(N)F + chlorine, ClCl → C=CC(Cl)NC(=O)C(N)F + hydrogen chloride, Cl	chlorination of a saturated carbon	-126	-122
C=CCNC(=O)C(N)N + chlorine, ClCl → C=CC(Cl)NC(=O)C(N)N + hydrogen chloride, Cl	chlorination of a saturated carbon	-128	-125
C=CCNC(=O)C(N)N + water, O → CC(O)CNC(=O)C(N)N	addition of water to the C=C bond	-59	-9
C=CCNC(=O)C(N)N + chlorine, ClCl → C=CCNC(=O)C(N)(N)Cl + hydrogen chloride, Cl	chlorination of a saturated carbon	-140	-136
C=CCNC(=O)C(N)N + methane, C → C=CCNC(C)=O + NCN	exchange of groups with methane	34	22
C=CCNC(=O)C(N)N + bromine, BrBr → NC(N)C(=O)NCC(Br)CBr	addition of bromine to the C=C bond	-126	-75
C=CCNC(=O)C(N)N + water, O → NC(N)C(=O)NCCCO	addition of water to the C=C bond	-40	7
C=CCNC(=O)C(N)N + water, O → C=CCN + NC(N)C(=O)O	hydrolysis of the C(=O)-N bond	36	33
C=CCNC(=O)C(N)N + 1,3-butadiene, C=CC=C → NC(N)C(=O)NCC1CC=CCC1	Diels-Alder reaction with 1,3-butadiene	-168	-103